## Electron affinities of radicals (calculated, gas phase, 298.15 K, ±0.4 kcal/mol)

radical	anion	electron affinity (kcal/mol)
CCC([O])CC(F)(F)F	CCC([O-])CC(F)(F)F	55.9
CCC([O])CC=O	CCC([O-])CC=O	56.1
CCC(O)[CH]C=O	CCC(O)[CH-]C=O	52.5
CCC([O])CCN	CCC([O-])CCN	50.9
CCC([O])CCc1ccccc1	CCC([O-])CCc1ccccc1	51.9